Calculated bond strengths of N#CC(=O)CCC(=O)c1cccs1 (gas phase, 298.15 K, machine-learned potential, ±0.6 kcal/mol)

bond  radicals formed                                  bond dissociation enthalpy (kcal/mol)
C-C   [C]#N + O=[C]CCC(=O)c1cccs1                      106.5
C-C   N#C[C]=O + [CH2]CC(=O)c1cccs1                    88.9
C-C   [CH2]C(=O)C#N + [CH2]C(=O)c1cccs1                79.4
C-C   [CH2]CC(=O)C#N + O=[C]c1cccs1                    85.5
C-C   N#CC(=O)CC[C]=O + [c]1cccs1                      106.3
C-H   N#CC(=O)[CH]CC(=O)c1cccs1 + [H] (hydrogen atom)  91.8
C-H   N#CC(=O)C[CH]C(=O)c1cccs1 + [H] (hydrogen atom)  94.7
C-H   N#CC(=O)CCC(=O)c1[c]ccs1 + [H] (hydrogen atom)   115.2
C-H   N#CC(=O)CCC(=O)c1c[c]cs1 + [H] (hydrogen atom)   115.9
C-H   N#CC(=O)CCC(=O)c1cc[c]s1 + [H] (hydrogen atom)   117.5